Deprotonation enthalpies (computed, isolated molecules, 298.15 K, ±0.5 kcal/mol):

**CSC1COC(NC(C)=O)C1**

| ion formed | atom | deprotonation enthalpy (kcal/mol) |
| --- | --- | --- |
| CSC1COC([N-]C(C)=O)C1 | N | 351.4 |
| [CH2-]C(=O)NC1CC(SC)CO1 | C | 370.2 |

**CSC1COC(OC(C)=O)C1**

| ion formed | atom | deprotonation enthalpy (kcal/mol) |
| --- | --- | --- |
| [CH2-]C(=O)OC1CC(SC)CO1 | C | 365.6 |

**CSC1COC(OO)C1**

| ion formed | atom | deprotonation enthalpy (kcal/mol) |
| --- | --- | --- |
| CSC1COC(O[O-])C1 | O | 361.0 |

**CSC1COC(S(C)(=O)=O)C1**

| ion formed | atom | deprotonation enthalpy (kcal/mol) |
| --- | --- | --- |
| [CH2-]S(=O)(=O)C1CC(SC)CO1 | C | 362.6 |
| CSC1CO[C-](S(C)(=O)=O)C1 | C | 368.9 |